Calculated conformers (gas phase, atoms numbered as in the SMILES, hydrogens last, ±0.4 kJ/mol):

**CO[P@](C)(=O)OCc1ccc(N)cc1**

| conformer | shape | relative energy (kJ/mol) |
| --- | --- | --- |
| 1 | C1-O2-P3-C4 170°; O2-P3-O6-C7 114°; P3-O6-C7-C8 -77°; O6-C7-C8-C9 -76°; C10-C11-N12-H25 -157° | 0.0 |
| 2 | C1-O2-P3-C4 165°; O2-P3-O6-C7 111°; P3-O6-C7-C8 -75°; O6-C7-C8-C9 104°; C10-C11-N12-H25 157° | 0.0 |
| 3 | C1-O2-P3-C4 175°; O2-P3-O6-C7 156°; P3-O6-C7-C8 69°; O6-C7-C8-C9 78°; C10-C11-N12-H25 27° | 1.1 |
| 4 | C1-O2-P3-C4 85°; O2-P3-O6-C7 152°; P3-O6-C7-C8 71°; O6-C7-C8-C9 -99°; C10-C11-N12-H25 -25° | 10.0 |

**CC(=O)/C=N/CN(C)C**

| conformer | shape | relative energy (kJ/mol) |
| --- | --- | --- |
| 1 | C1-C2-C4-N5 0°; C4-N5-C6-N7 126°; N5-C6-N7-C8 64° | 0.0 |
| 2 | C1-C2-C4-N5 5°; C4-N5-C6-N7 133°; N5-C6-N7-C8 -171° | 5.4 |
| 3 | C1-C2-C4-N5 -1°; C4-N5-C6-N7 -131°; N5-C6-N7-C8 -66° | 5.4 |